Torsional profiles (calculated, gas phase, the rest relaxed at each angle, atoms numbered as in the SMILES, hydrogens last, ±0.004 eV):

C[C@@H]([SiH3])N=O

C1-C2-N4-O5 angle (degrees)  energy (eV)
-120                         0.100
-60                          0.103
0                            0.019
60                           0.207
120                          0.058
180                          0.100

CC(=O)[C@@H](O)Cl

C1-C2-C4-O5 angle (degrees)  energy (eV)
-120                         0.326
-60                          0.211
0                            0.279
60                           0.286
120                          0.168
180                          0.015

FC(F)(F)[C@@H]1C=CCC1

F1-C2-C5-C6 angle (degrees)  energy (eV)
-120                         0.218
-60                          0.000
0                            0.218
60                           0.000
120                          0.218
180                          0.000

C/C=C/C=N/CC

C4-N5-C6-C7 angle (degrees)  energy (eV)
-120                         0.000
-60                          0.110
0                            0.074
60                           0.110
120                          0.000
180                          0.079

CCCO[SiH3]

C1-C2-C3-O4 angle (degrees)  energy (eV)
-120                         0.158
-60                          0.000
0                            0.217
60                           0.000
120                          0.158
180                          0.008